**Calculated bonds broken and formed (gas phase, 298.15 K, bond dissociation enthalpies in kJ/mol, ±2 kJ/mol)**

ClC1CCCOCNC1 + CCl -> C + ClC1CCC(Cl)OCNC1: ΔH -33.4 kJ/mol
  broken: H-C in ClC1CCCOCNC1 408.5, C-Cl in CCl 349.7
  formed: H-C in C 438.0, C-Cl in ClC1CCC(Cl)OCNC1 353.6

ClC1CCCS1 + OO -> OC1(Cl)CCCS1 + O: ΔH -281.0 kJ/mol
  broken: C-H in ClC1CCCS1 385.6, O-O in OO 209.5
  formed: C-O in OC1(Cl)CCCS1 379.7, H-O in O 496.4